Enthalpies of homolysis, computed (gas phase, 298.15 K, some bonds left out, ±2 kJ/mol)

N#Cc1ccc(N2C=CC=CC2)cc1

| bond | radicals formed | enthalpy of homolysis (kJ/mol) |
| --- | --- | --- |
| C-C | [C]#N + [c]1ccc(N2C=CC=CC2)cc1 | 567.6 |
| C-H | N#Cc1ccc(N2C=[C]C=CC2)cc1 + [H] | 484.6 |
| C-H | N#Cc1[c]cc(N2C=CC=CC2)cc1 + [H] | 477.5 |
| C-H | N#Cc1c[c]c(N2C=CC=CC2)cc1 + [H] | 471.1 |
| C-H | N#Cc1ccc(N2C=CC=[C]C2)cc1 + [H] | 469.2 |
| C-H | N#Cc1ccc(N2C=C[C]=CC2)cc1 + [H] | 468.4 |
| C-H | N#Cc1ccc(N2[C]=CC=CC2)cc1 + [H] | 458.2 |
| C-N | N#Cc1cc[c]cc1 + C1=CC[N]C=C1 | 332.6 |
| C-H | N#Cc1ccc(N2[CH]C=CC=C2)cc1 + [H] | 287.3 |

Nc1ccc(N2C=CC=CC2)cc1

| bond | radicals formed | enthalpy of homolysis (kJ/mol) |
| --- | --- | --- |
| C-H | Nc1ccc(N2C=[C]C=CC2)cc1 + [H] | 485.4 |
| C-H | Nc1[c]cc(N2C=CC=CC2)cc1 + [H] | 472.8 |
| C-H | Nc1c[c]c(N2C=CC=CC2)cc1 + [H] | 471.0 |
| C-H | Nc1ccc(N2C=CC=[C]C2)cc1 + [H] | 467.0 |
| C-H | Nc1ccc(N2C=C[C]=CC2)cc1 + [H] | 465.2 |
| C-H | Nc1ccc(N2[C]=CC=CC2)cc1 + [H] | 454.2 |
| C-N | [NH2] + [c]1ccc(N2C=CC=CC2)cc1 | 433.8 |
| N-H | [NH]c1ccc(N2C=CC=CC2)cc1 + [H] | 364.1 |
| C-N | Nc1cc[c]cc1 + C1=CC[N]C=C1 | 325.1 |
| C-H | Nc1ccc(N2[CH]C=CC=C2)cc1 + [H] | 285.3 |

O=C(O)N1C=CC=CC1

| bond | radicals formed | enthalpy of homolysis (kJ/mol) |
| --- | --- | --- |
| C-H | O=C(O)N1C=[C]C=CC1 + [H] | 483.7 |
| C-H | O=C(O)N1[C]=CC=CC1 + [H] | 468.1 |
| C-O | O=[C]N1C=CC=CC1 + [OH] | 452.3 |
| C-N | O=[C]O + C1=CC[N]C=C1 | 320.4 |
| C-H | O=C(O)N1[CH]C=CC=C1 + [H] | 290.8 |

O=[N+]([O-])c1ccc(N2C=CC=CC2)cc1

| bond | radicals formed | enthalpy of homolysis (kJ/mol) |
| --- | --- | --- |
| C-H | O=[N+]([O-])c1ccc(N2C=[C]C=CC2)cc1 + [H] | 484.5 |
| C-H | O=[N+]([O-])c1[c]cc(N2C=CC=CC2)cc1 + [H] | 482.4 |
| C-H | O=[N+]([O-])c1c[c]c(N2C=CC=CC2)cc1 + [H] | 471.3 |
| C-H | O=[N+]([O-])c1ccc(N2C=CC=[C]C2)cc1 + [H] | 469.5 |
| C-H | O=[N+]([O-])c1ccc(N2C=C[C]=CC2)cc1 + [H] | 468.7 |
| C-H | O=[N+]([O-])c1ccc(N2[C]=CC=CC2)cc1 + [H] | 458.7 |
| C-N | O=[N+]([O-])c1cc[c]cc1 + C1=CC[N]C=C1 | 334.6 |
| C-N | O=[N+][O-] + [c]1ccc(N2C=CC=CC2)cc1 | 317.2 |
| C-H | O=[N+]([O-])c1ccc(N2[CH]C=CC=C2)cc1 + [H] | 286.7 |

OCCN1C=CC=CC1

| bond | radicals formed | enthalpy of homolysis (kJ/mol) |
| --- | --- | --- |
| C-H | OCCN1C=[C]C=CC1 + [H] | 484.0 |
| C-H | OCCN1C=CC=[C]C1 + [H] | 470.1 |
| C-H | OCCN1C=C[C]=CC1 + [H] | 465.7 |
| C-H | OCCN1[C]=CC=CC1 + [H] | 451.9 |
| O-H | [O]CCN1C=CC=CC1 + [H] | 441.5 |
| C-O | [OH] + [CH2]CN1C=CC=CC1 | 400.5 |
| C-H | O[CH]CN1C=CC=CC1 + [H] | 392.0 |
| C-H | OC[CH]N1C=CC=CC1 + [H] | 382.8 |
| C-C | [CH2]O + [CH2]N1C=CC=CC1 | 325.8 |
| C-H | OCCN1[CH]C=CC=C1 + [H] | 285.8 |
| C-N | [CH2]CO + C1=CC[N]C=C1 | 264.6 |

BrC1C=CCC=C1

| bond | radicals formed | enthalpy of homolysis (kJ/mol) |
| --- | --- | --- |
| C-H | BrC1[C]=CCC=C1 + [H] | 467.7 |
| C-H | BrC1C=[C]CC=C1 + [H] | 462.0 |
| C-H | Br[C]1C=CCC=C1 + [H] | 324.8 |
| C-Br | [Br] + [CH]1C=CCC=C1 | 201.2 |

C#CC1C=CC(Br)C=C1

| bond | radicals formed | enthalpy of homolysis (kJ/mol) |
| --- | --- | --- |
| C-H | [C]#CC1C=CC(Br)C=C1 + [H] | 558.3 |
| C-H | C#CC1C=[C]C(Br)C=C1 + [H] | 467.7 |
| C-H | C#CC1[C]=CC(Br)C=C1 + [H] | 467.5 |
| C-H | C#CC1C=C[C](Br)C=C1 + [H] | 326.7 |
| C-Br | C#CC1C=C[CH]C=C1 + [Br] | 201.7 |

C#CC1C=CC(C#C)C=C1

| bond | radicals formed | enthalpy of homolysis (kJ/mol) |
| --- | --- | --- |
| C-H | [C]#CC1C=CC(C#C)C=C1 + [H] | 557.4 |
| C-H | C#CC1[C]=CC(C#C)C=C1 + [H] | 465.0 |
| C-C | [C]#C + C#CC1C=C[CH]C=C1 | 414.1 |
| C-H | C#C[C]1C=CC(C#C)C=C1 + [H] | 285.3 |